Relaxed molecules, computed positions (Å). Atoms in no particular order

H1: at (0.306, 1.054, -1.644)
C2: at (1.656, -0.263, -0.654)
O3: at (2.825, -0.491, -0.770)
N4: at (-0.268, -0.029, 0.589)
H5: at (-0.049, -0.648, -1.872)
C6: at (-2.073, 0.163, 2.049)
H7: at (-0.030, -0.331, 2.615)
H8: at (-4.249, 0.555, 2.554)
O9: at (1.111, -0.316, 0.594)
C10: at (-0.697, -0.090, 1.794)
C11: at (0.762, 0.080, -1.823)
O12: at (1.512, 0.082, -3.003)
H13: at (2.418, -0.140, -2.757)
C14: at (-3.228, 0.370, 2.327)

Bonds of each atom but hydrogen, with their lengths:
C2: O3 1.197, O9 1.363, C11 1.511
O3: C2 1.197
N4: O9 1.409, C10 1.281
C6: C10 1.422, C14 1.206
O9: C2 1.363, N4 1.409
C10: N4 1.281, C6 1.422, H7 1.085
C11: H1 1.090, C2 1.511, H5 1.091, O12 1.398
O12: C11 1.398, H13 0.965
C14: C6 1.206, H8 1.062

Double bonds: C2=O3, N4=C10
Triple bond: C6#C14

C10=N4 E: C6 and O9 on opposite sides

SMILES: C#C/C=N/OC(=O)CO

Atoms in the order of the SMILES: C14, C6, C10, N4, O9, C2, O3, C11, O12

C1: at (0.851, -0.085, 0.972)
C2: at (-0.192, -3.566, 4.226)
H3: at (0.880, -1.177, -2.453)
H4: at (1.710, 0.546, 0.787)
H5: at (-0.907, 3.792, -1.887)
C6: at (-0.278, 0.021, 0.154)
C7: at (0.871, -0.994, 2.016)
C8: at (-1.364, -1.711, 1.434)
H9: at (0.197, 4.541, -0.706)
H10: at (0.090, -0.136, -3.663)
H11: at (1.870, -0.203, -3.562)
O12: at (0.059, 2.524, -0.555)
C13: at (-0.212, -2.765, 3.325)
H14: at (1.740, -1.082, 2.652)
C15: at (-1.382, -0.796, 0.390)
P16: at (-0.324, 1.151, -1.224)
C17: at (0.049, 3.702, -1.376)
O18: at (-1.565, 1.099, -1.994)
C19: at (0.944, -0.235, -2.998)
O20: at (0.984, 0.864, -2.080)
C21: at (-0.237, -1.818, 2.253)
H22: at (-2.249, -0.705, -0.251)
H23: at (0.858, 3.656, -2.101)
H24: at (-0.176, -4.273, 5.018)
H25: at (-2.216, -2.349, 1.620)

Bonds of each atom but hydrogen, with their lengths:
C1: H4 1.082, C6 1.398, C7 1.384
C2: C13 1.206, H24 1.062
C6: C1 1.398, C15 1.394, P16 1.783
C7: C1 1.384, H14 1.080, C21 1.401
C8: C15 1.388, C21 1.397, H25 1.081
O12: P16 1.575, C17 1.436
C13: C2 1.206, C21 1.431
C15: C6 1.394, C8 1.388, H22 1.082
P16: C6 1.783, O12 1.575, O18 1.461, O20 1.589
C17: H5 1.088, H9 1.084, O12 1.436, H23 1.087
O18: P16 1.461
C19: H3 1.090, H10 1.087, H11 1.085, O20 1.433
O20: P16 1.589, C19 1.433
C21: C7 1.401, C8 1.397, C13 1.431

Double bond: P16=O18
Triple bond: C2#C13
Aromatic bonds: C1:C6, C1:C7, C6:C15, C7:C21, C8:C15, C8:C21

SMILES: C#Cc1ccc(P(=O)(OC)OC)cc1

Atoms in the order of the SMILES: C2, C13, C21, C8, C15, C6, P16, O18, O12, C17, O20, C19, C1, C7

O1: at (1.714, 0.840, -1.038)
H2: at (0.111, -1.211, 1.774)
O3: at (0.923, -0.450, -2.656)
H4: at (0.382, 2.359, 0.041)
O5: at (-1.722, 0.474, -0.146)
O6: at (-0.877, -2.221, -1.931)
H7: at (0.301, -1.203, -2.713)
H8: at (1.332, -1.893, -0.250)
C9: at (-0.222, 2.304, 0.941)
H10: at (-1.375, -2.189, 0.011)
S11: at (-0.960, 0.710, 1.053)
H12: at (0.372, 2.474, 1.834)
C13: at (1.102, -0.137, -1.383)
H14: at (-1.058, 3.000, 0.904)
C15: at (0.390, -0.476, 1.020)
H16: at (1.301, 0.025, 1.334)
C17: at (0.554, -1.122, -0.345)
O18: at (-1.590, 0.600, 2.336)
C19: at (-0.681, -1.887, -0.785)

Bonds of each atom but hydrogen, with their lengths:
O1: C13 1.203
O3: H7 0.978, C13 1.323
O5: S11 1.440
O6: C19 1.210
C9: H4 1.085, S11 1.760, H12 1.086, H14 1.088
S11: O5 1.440, C9 1.760, C15 1.797, O18 1.434
C13: O1 1.203, O3 1.323, C17 1.532
C15: H2 1.089, S11 1.797, H16 1.086, C17 1.519
C17: H8 1.099, C13 1.532, C15 1.519, C19 1.518
O18: S11 1.434
C19: O6 1.210, H10 1.098, C17 1.518

Double bonds: O1=C13, O5=S11, O6=C19, S11=O18

C17 [C@@H]: H8, C19, C13 clockwise seen from C15

SMILES: CS(=O)(=O)C[C@@H](C=O)C(=O)O

Atoms in the order of the SMILES: C9, S11, O18, O5, C15, C17, C19, O6, C13, O1, O3

H1: at (2.688, 0.895, -1.705)
H2: at (-0.615, 1.999, -3.006)
H3: at (-1.182, -2.581, 1.897)
H4: at (-0.472, -1.785, 4.165)
C5: at (1.553, 1.491, -3.477)
H6: at (-2.475, -1.396, 1.889)
C7: at (2.013, 0.450, -2.436)
C8: at (-0.412, -0.557, 0.208)
H9: at (1.228, 1.012, -4.399)
H10: at (0.595, 2.605, -1.856)
H11: at (-1.300, 0.314, 4.029)
H12: at (-2.147, -2.343, 4.170)
C13: at (0.563, 0.420, -1.883)
H14: at (2.435, -0.490, -2.787)
C15: at (0.356, 1.803, -2.555)
O16: at (0.076, 0.215, 2.391)
O17: at (-1.951, -0.342, 4.298)
H18: at (-0.023, -0.341, -2.401)
H19: at (0.926, 1.030, 0.198)
C20: at (-1.478, -1.573, 3.792)
C21: at (0.377, 0.324, -0.418)
C22: at (-0.535, -0.568, 1.683)
C23: at (-1.472, -1.596, 2.275)
H24: at (-0.986, -1.287, -0.351)
H25: at (2.232, 2.303, -3.720)

Bonds of each atom but hydrogen, with their lengths:
C5: C7 1.542, H9 1.089, C15 1.543, H25 1.086
C7: H1 1.090, C5 1.542, C13 1.552, H14 1.089
C8: C21 1.338, C22 1.480, H24 1.084
C13: C7 1.552, C15 1.551, H18 1.091, C21 1.480
C15: H2 1.088, C5 1.543, H10 1.090, C13 1.551
O16: C22 1.220
O17: H11 0.963, C20 1.412
C20: H4 1.094, H12 1.088, O17 1.412, C23 1.517
C21: C8 1.338, C13 1.480, H19 1.086
C22: C8 1.480, O16 1.220, C23 1.512
C23: H3 1.094, H6 1.093, C20 1.517, C22 1.512

Double bonds: C8=C21, O16=C22

C8=C21 E: C22 and C13 on opposite sides

SMILES: O=C(/C=C/C1CCC1)CCO

Atoms in the order of the SMILES: O16, C22, C8, C21, C13, C15, C5, C7, C23, C20, O17